## Calculated reaction enthalpies from bond strengths (isolated molecules, 298.15 K, bond dissociation enthalpies in kJ/mol, machine-learned potential, ±1.8 kJ/mol)

BCN(C)C + hydrogen bromide, Br → BCBr + dimethylamine, CNC
Broken: C-N in BCN(C)C 291, Br-H in hydrogen bromide, Br 365
Formed: C-Br in BCBr 256, N-H in dimethylamine, CNC 393
ΔH = 656 - 649 = 7 kJ/mol